## Isomers of C15H26BNO6S, calculated (isolated molecules, 298.15 K, from a machine-learned potential, ±4 kJ/mol)

isomer: relative enthalpy (kJ/mol)
- NS(=O)(=O)[C@]1(B(O)OCCO)C[C@H]1O[C@H]1CC[C@@H]2[C@@H]1C[C@H]1CC[C@H]12: 13
- CC(C)[C@]12C[C@H](S(=O)(=O)CCCOC#N)[C@H](B(O)OCCO)[C@H]1C2: 0